**Conformers, calculated (isolated molecules, atoms numbered as in the SMILES, hydrogens last, machine-learned potential, ±0.1 kcal/mol)**

O[C@@H]1CC[C@@H]1CF

conformer: shape, ΔE (kcal/mol)
- 1: H8-O1-C2-C3 155°; C4-C5-C6-F7 -172°, 0.00
- 2: H8-O1-C2-C3 171°; C4-C5-C6-F7 -166°, 0.38
- 3: H8-O1-C2-C3 -73°; C4-C5-C6-F7 -38°, 1.45
- 4: H8-O1-C2-C3 -78°; C4-C5-C6-F7 179°, 2.30
- 5: H8-O1-C2-C3 31°; C4-C5-C6-F7 178°, 3.09

COC[C@@H](NC(=O)O)C(=O)O

- 1: C1-O2-C3-C4 179°; O2-C3-C4-N5 172°; C3-C4-N5-C6 -80°; C4-N5-C6-O7 11°; N5-C6-O8-H19 -179°; hydrogen bond O11-H···O2 1.79 Å, 0.00
- 2: C1-O2-C3-C4 -178°; O2-C3-C4-N5 -58°; C3-C4-N5-C6 -158°; C4-N5-C6-O7 12°; N5-C6-O8-H19 -178°, 1.18
- 3: C1-O2-C3-C4 -179°; O2-C3-C4-N5 -58°; C3-C4-N5-C6 -165°; C4-N5-C6-O7 -166°; N5-C6-O8-H19 178°, 2.78
- 4: C1-O2-C3-C4 -179°; O2-C3-C4-N5 56°; C3-C4-N5-C6 -180°; C4-N5-C6-O7 -9°; N5-C6-O8-H19 179°, 3.17
- 5: C1-O2-C3-C4 68°; O2-C3-C4-N5 49°; C3-C4-N5-C6 -180°; C4-N5-C6-O7 1°; N5-C6-O8-H19 179°, 3.32

O=C(CC1CCC1)/N=C\[SiH3]

- 1: O1-C2-C3-C4 11°; C2-C3-C4-C5 172°; O1-C2-N8-C9 -31°, 0.00
- 2: O1-C2-C3-C4 -1°; C2-C3-C4-C5 -71°; O1-C2-N8-C9 -28°, 0.13
- 3: O1-C2-C3-C4 114°; C2-C3-C4-C5 -168°; O1-C2-N8-C9 -31°, 0.20
- 4: O1-C2-C3-C4 -9°; C2-C3-C4-C5 -73°; O1-C2-N8-C9 31°, 0.72

C=C/C=C/CC(F)(F)F

- 1: C1-C2-C3-C4 -179°; C3-C4-C5-C6 121°; C4-C5-C6-F7 178°, 0.00
- 2: C1-C2-C3-C4 -180°; C3-C4-C5-C6 0°; C4-C5-C6-F7 -61°, 1.58
- 3: C1-C2-C3-C4 -35°; C3-C4-C5-C6 119°; C4-C5-C6-F7 -62°, 2.91
- 4: C1-C2-C3-C4 -36°; C3-C4-C5-C6 -3°; C4-C5-C6-F7 -60°, 4.60